# Computed bond lengths and angles (gas phase, atoms numbered as in the SMILES, hydrogens last)

## O=CN(CCc1ccccc1)Cc1ccccc1

{"bond": "O1=C2", "length_angstrom": 1.217}
{"bond": "C2-N3", "length_angstrom": 1.353}
{"bond": "N3-C4", "length_angstrom": 1.454}
{"bond": "C4-C5", "length_angstrom": 1.531}
{"bond": "C5-C6", "length_angstrom": 1.503}
{"bond": "C6:C7", "length_angstrom": 1.396}
{"bond": "C7:C8", "length_angstrom": 1.390}
{"bond": "C8:C9", "length_angstrom": 1.392}
{"bond": "C9:C10", "length_angstrom": 1.390}
{"bond": "C10:C11", "length_angstrom": 1.392}
{"bond": "N3-C12", "length_angstrom": 1.452}
{"bond": "C12-C13", "length_angstrom": 1.509}
{"bond": "C13:C14", "length_angstrom": 1.391}
{"bond": "C14:C15", "length_angstrom": 1.393}
{"bond": "C15:C16", "length_angstrom": 1.389}
{"bond": "C16:C17", "length_angstrom": 1.393}
{"bond": "C17:C18", "length_angstrom": 1.388}
{"bond": "C11:C6", "length_angstrom": 1.394}
{"bond": "C18:C13", "length_angstrom": 1.395}
{"bond": "C2-H19", "length_angstrom": 1.101}
{"bond": "C4-H20", "length_angstrom": 1.089}
{"bond": "C4-H21", "length_angstrom": 1.090}
{"bond": "C5-H22", "length_angstrom": 1.092}
{"bond": "C5-H23", "length_angstrom": 1.089}
{"bond": "C7-H24", "length_angstrom": 1.083}
{"bond": "C8-H25", "length_angstrom": 1.081}
{"bond": "C9-H26", "length_angstrom": 1.081}
{"bond": "C10-H27", "length_angstrom": 1.081}
{"bond": "C11-H28", "length_angstrom": 1.083}
{"bond": "C12-H29", "length_angstrom": 1.091}
{"bond": "C12-H30", "length_angstrom": 1.092}
{"bond": "C14-H31", "length_angstrom": 1.083}
{"bond": "C15-H32", "length_angstrom": 1.081}
{"bond": "C16-H33", "length_angstrom": 1.081}
{"bond": "C17-H34", "length_angstrom": 1.081}
{"bond": "C18-H35", "length_angstrom": 1.083}

{"angle": "O1-C2-N3", "value_degrees": 124.7}
{"angle": "C2-N3-C4", "value_degrees": 118.7}
{"angle": "C2-N3-C12", "value_degrees": 121.5}
{"angle": "C4-N3-C12", "value_degrees": 119.8}
{"angle": "N3-C4-C5", "value_degrees": 112.7}
{"angle": "C4-C5-C6", "value_degrees": 111.7}
{"angle": "C5-C6-C7", "value_degrees": 120.6}
{"angle": "C5-C6-C11", "value_degrees": 120.7}
{"angle": "C7-C6-C11", "value_degrees": 118.6}
{"angle": "C6-C7-C8", "value_degrees": 120.8}
{"angle": "C7-C8-C9", "value_degrees": 120.1}
{"angle": "C8-C9-C10", "value_degrees": 119.6}
{"angle": "C9-C10-C11", "value_degrees": 120.1}
{"angle": "C10-C11-C6", "value_degrees": 120.8}

## C#CNC(=O)NCCl

{"bond": "C1#C2", "length_angstrom": 1.205}
{"bond": "C2-N3", "length_angstrom": 1.344}
{"bond": "N3-C4", "length_angstrom": 1.391}
{"bond": "C4=O5", "length_angstrom": 1.209}
{"bond": "C4-N6", "length_angstrom": 1.370}
{"bond": "N6-C7", "length_angstrom": 1.415}
{"bond": "C7-Cl8", "length_angstrom": 1.806}
{"bond": "C1-H9", "length_angstrom": 1.061}
{"bond": "N3-H10", "length_angstrom": 1.005}
{"bond": "N6-H11", "length_angstrom": 1.007}
{"bond": "C7-H12", "length_angstrom": 1.083}
{"bond": "C7-H13", "length_angstrom": 1.082}

{"angle": "C1-C2-N3", "value_degrees": 177.7}
{"angle": "C2-N3-C4", "value_degrees": 125.0}
{"angle": "N3-C4-O5", "value_degrees": 121.1}
{"angle": "N3-C4-N6", "value_degrees": 114.2}
{"angle": "O5-C4-N6", "value_degrees": 124.6}
{"angle": "C4-N6-C7", "value_degrees": 119.1}
{"angle": "N6-C7-Cl8", "value_degrees": 112.9}

## NCC[C@H](Cc1ccccc1)N=O

{"bond": "N1-C2", "length_angstrom": 1.462}
{"bond": "C2-C3", "length_angstrom": 1.523}
{"bond": "C3-C4", "length_angstrom": 1.527}
{"bond": "C4-C5", "length_angstrom": 1.526}
{"bond": "C5-C6", "length_angstrom": 1.505}
{"bond": "C6:C7", "length_angstrom": 1.395}
{"bond": "C7:C8", "length_angstrom": 1.389}
{"bond": "C8:C9", "length_angstrom": 1.391}
{"bond": "C9:C10", "length_angstrom": 1.390}
{"bond": "C10:C11", "length_angstrom": 1.391}
{"bond": "C4-N12", "length_angstrom": 1.485}
{"bond": "N12=O13", "length_angstrom": 1.210}
{"bond": "C11:C6", "length_angstrom": 1.394}
{"bond": "N1-H14", "length_angstrom": 1.010}
{"bond": "N1-H15", "length_angstrom": 1.013}
{"bond": "C2-H16", "length_angstrom": 1.090}
{"bond": "C2-H17", "length_angstrom": 1.095}
{"bond": "C3-H18", "length_angstrom": 1.093}
{"bond": "C3-H19", "length_angstrom": 1.091}
{"bond": "C4-H20", "length_angstrom": 1.091}
{"bond": "C5-H21", "length_angstrom": 1.091}
{"bond": "C5-H22", "length_angstrom": 1.091}
{"bond": "C7-H23", "length_angstrom": 1.083}
{"bond": "C8-H24", "length_angstrom": 1.081}
{"bond": "C9-H25", "length_angstrom": 1.081}
{"bond": "C10-H26", "length_angstrom": 1.081}
{"bond": "C11-H27", "length_angstrom": 1.082}

{"angle": "N1-C2-C3", "value_degrees": 110.7}
{"angle": "C2-C3-C4", "value_degrees": 113.7}
{"angle": "C3-C4-C5", "value_degrees": 112.0}
{"angle": "C3-C4-N12", "value_degrees": 106.7}
{"angle": "C5-C4-N12", "value_degrees": 107.7}
{"angle": "C4-C5-C6", "value_degrees": 112.3}
{"angle": "C5-C6-C7", "value_degrees": 120.1}
{"angle": "C5-C6-C11", "value_degrees": 121.1}
{"angle": "C7-C6-C11", "value_degrees": 118.7}
{"angle": "C6-C7-C8", "value_degrees": 120.8}
{"angle": "C7-C8-C9", "value_degrees": 120.0}
{"angle": "C8-C9-C10", "value_degrees": 119.6}
{"angle": "C9-C10-C11", "value_degrees": 120.2}
{"angle": "C10-C11-C6", "value_degrees": 120.6}

## C[S@](=O)CCCl

{"bond": "C1-S2", "length_angstrom": 1.795}
{"bond": "S2=O3", "length_angstrom": 1.483}
{"bond": "S2-C4", "length_angstrom": 1.812}
{"bond": "C4-C5", "length_angstrom": 1.511}
{"bond": "C5-Cl6", "length_angstrom": 1.784}
{"bond": "C1-H7", "length_angstrom": 1.088}
{"bond": "C1-H8", "length_angstrom": 1.087}
{"bond": "C1-H9", "length_angstrom": 1.089}
{"bond": "C4-H10", "length_angstrom": 1.090}
{"bond": "C4-H11", "length_angstrom": 1.092}
{"bond": "C5-H12", "length_angstrom": 1.085}
{"bond": "C5-H13", "length_angstrom": 1.087}

{"angle": "C1-S2-O3", "value_degrees": 107.0}
{"angle": "C1-S2-C4", "value_degrees": 95.3}
{"angle": "O3-S2-C4", "value_degrees": 105.2}
{"angle": "S2-C4-C5", "value_degrees": 109.8}
{"angle": "C4-C5-Cl6", "value_degrees": 111.3}

## FC(F)[C@H]1CCC[C@H]2COC[C@@H]21

{"bond": "F1-C2", "length_angstrom": 1.362}
{"bond": "C2-F3", "length_angstrom": 1.361}
{"bond": "C2-C4", "length_angstrom": 1.506}
{"bond": "C4-C5", "length_angstrom": 1.534}
{"bond": "C5-C6", "length_angstrom": 1.529}
{"bond": "C6-C7", "length_angstrom": 1.530}
{"bond": "C7-C8", "length_angstrom": 1.514}
{"bond": "C8-C9", "length_angstrom": 1.515}
{"bond": "C9-O10", "length_angstrom": 1.430}
{"bond": "O10-C11", "length_angstrom": 1.433}
{"bond": "C11-C12", "length_angstrom": 1.520}
{"bond": "C12-C4", "length_angstrom": 1.520}
{"bond": "C12-C8", "length_angstrom": 1.526}
{"bond": "C2-H13", "length_angstrom": 1.092}
{"bond": "C4-H14", "length_angstrom": 1.095}
{"bond": "C5-H15", "length_angstrom": 1.089}
{"bond": "C5-H16", "length_angstrom": 1.095}
{"bond": "C6-H17", "length_angstrom": 1.093}
{"bond": "C6-H18", "length_angstrom": 1.090}
{"bond": "C7-H19", "length_angstrom": 1.091}
{"bond": "C7-H20", "length_angstrom": 1.094}
{"bond": "C8-H21", "length_angstrom": 1.097}
{"bond": "C9-H22", "length_angstrom": 1.095}
{"bond": "C9-H23", "length_angstrom": 1.089}
{"bond": "C11-H24", "length_angstrom": 1.094}
{"bond": "C11-H25", "length_angstrom": 1.087}
{"bond": "C12-H26", "length_angstrom": 1.098}

{"angle": "F1-C2-F3", "value_degrees": 106.6}
{"angle": "F1-C2-C4", "value_degrees": 110.7}
{"angle": "F3-C2-C4", "value_degrees": 110.5}
{"angle": "C2-C4-C5", "value_degrees": 109.9}
{"angle": "C2-C4-C12", "value_degrees": 112.0}
{"angle": "C5-C4-C12", "value_degrees": 108.6}
{"angle": "C4-C5-C6", "value_degrees": 112.8}
{"angle": "C5-C6-C7", "value_degrees": 112.5}
{"angle": "C6-C7-C8", "value_degrees": 108.6}
{"angle": "C7-C8-C9", "value_degrees": 119.5}
{"angle": "C7-C8-C12", "value_degrees": 111.5}
{"angle": "C9-C8-C12", "value_degrees": 100.6}
{"angle": "C8-C9-O10", "value_degrees": 105.3}
{"angle": "C9-O10-C11", "value_degrees": 109.8}

## FC(F)[C@H]1CCC[C@@H]2COC[C@H]21

{"bond": "F1-C2", "length_angstrom": 1.363}
{"bond": "C2-F3", "length_angstrom": 1.362}
{"bond": "C2-C4", "length_angstrom": 1.512}
{"bond": "C4-C5", "length_angstrom": 1.538}
{"bond": "C5-C6", "length_angstrom": 1.530}
{"bond": "C6-C7", "length_angstrom": 1.530}
{"bond": "C7-C8", "length_angstrom": 1.516}
{"bond": "C8-C9", "length_angstrom": 1.518}
{"bond": "C9-O10", "length_angstrom": 1.432}
{"bond": "O10-C11", "length_angstrom": 1.432}
{"bond": "C11-C12", "length_angstrom": 1.519}
{"bond": "C12-C4", "length_angstrom": 1.527}
{"bond": "C12-C8", "length_angstrom": 1.527}
{"bond": "C2-H13", "length_angstrom": 1.089}
{"bond": "C4-H14", "length_angstrom": 1.093}
{"bond": "C5-H15", "length_angstrom": 1.088}
{"bond": "C5-H16", "length_angstrom": 1.093}
{"bond": "C6-H17", "length_angstrom": 1.090}
{"bond": "C6-H18", "length_angstrom": 1.094}
{"bond": "C7-H19", "length_angstrom": 1.094}
{"bond": "C7-H20", "length_angstrom": 1.091}
{"bond": "C8-H21", "length_angstrom": 1.096}
{"bond": "C9-H22", "length_angstrom": 1.095}
{"bond": "C9-H23", "length_angstrom": 1.089}
{"bond": "C11-H24", "length_angstrom": 1.091}
{"bond": "C11-H25", "length_angstrom": 1.088}
{"bond": "C12-H26", "length_angstrom": 1.097}

{"angle": "F1-C2-F3", "value_degrees": 106.3}
{"angle": "F1-C2-C4", "value_degrees": 110.1}
{"angle": "F3-C2-C4", "value_degrees": 110.1}
{"angle": "C2-C4-C5", "value_degrees": 111.5}
{"angle": "C2-C4-C12", "value_degrees": 113.7}
{"angle": "C5-C4-C12", "value_degrees": 107.5}
{"angle": "C4-C5-C6", "value_degrees": 113.5}
{"angle": "C5-C6-C7", "value_degrees": 112.1}
{"angle": "C6-C7-C8", "value_degrees": 109.1}
{"angle": "C7-C8-C9", "value_degrees": 118.5}
{"angle": "C7-C8-C12", "value_degrees": 111.5}
{"angle": "C9-C8-C12", "value_degrees": 100.3}
{"angle": "C8-C9-O10", "value_degrees": 106.0}
{"angle": "C9-O10-C11", "value_degrees": 109.7}